Computed positions (Å), a relaxed molecule. Atoms in the order of the SMILES, hydrogens last

**CC(=O)O[C@@H](CC1CC1)[Si](C)(C)C**

C5 [C@@H]: H17, C6, Si10 clockwise seen from O4

{"atoms": ["C", "C", "O", "O", "C", "C", "C", "C", "C", "Si", "C", "C", "C", "H", "H", "H", "H", "H", "H", "H", "H", "H", "H", "H", "H", "H", "H", "H", "H", "H", "H", "H", "H"],
 "positions": [[2.37, 2.8, 0.34], [1.19, 1.97, 0.74], [0.52, 2.14, 1.72], [0.99, 0.98, -0.15], [-0.13, 0.08, 0.1], [-0.79, -0.18, -1.24], [-1.43, 1.06, -1.82], [-2.61, 0.92, -2.74], [-2.8, 1.46, -1.34], [0.54, -1.48, 0.97], [-0.93, -2.52, 1.48], [1.53, -0.96, 2.46], [1.62, -2.42, -0.23], [2.53, 3.58, 1.08], [2.21, 3.24, -0.64], [3.26, 2.17, 0.28], [-0.82, 0.59, 0.77], [-0.07, -0.59, -1.94], [-1.57, -0.94, -1.09], [-0.74, 1.87, -2.04], [-2.96, -0.08, -2.94], [-2.7, 1.61, -3.57], [-3.28, 0.82, -0.62], [-3.01, 2.51, -1.23], [-0.6, -3.4, 2.03], [-1.6, -1.95, 2.12], [-1.49, -2.87, 0.61], [2.41, -0.38, 2.17], [1.88, -1.84, 3.01], [0.94, -0.35, 3.13], [2.44, -1.79, -0.59], [2.05, -3.3, 0.25], [1.05, -2.76, -1.1]]}